# Conformers, calculated (isolated molecules, atoms numbered as in the SMILES, hydrogens last, machine-learned potential, ±0.1 kcal/mol)

## C#CC/C=C(/O)CS(C)(=O)=O

conformer: shape, ΔE (kcal/mol)
1: C2-C3-C4-C5 -93°; C4-C5-O6-H16 -153°; C4-C5-C7-S8 120°; C5-C7-S8-C9 -62°; hydrogen bond O6-H···O10 1.93 Å, 0.00
2: C2-C3-C4-C5 -98°; C4-C5-O6-H16 155°; C4-C5-C7-S8 -122°; C5-C7-S8-C9 62°; hydrogen bond O6-H···O10 1.93 Å, 1.38
3: C2-C3-C4-C5 -124°; C4-C5-O6-H16 -2°; C4-C5-C7-S8 -84°; C5-C7-S8-C9 -55°, 2.25
4: C2-C3-C4-C5 -92°; C4-C5-O6-H16 -1°; C4-C5-C7-S8 -90°; C5-C7-S8-C9 -57°, 2.43
5: C2-C3-C4-C5 -71°; C4-C5-O6-H16 142°; C4-C5-C7-S8 -110°; C5-C7-S8-C9 -170°; hydrogen bond O6-H···O10 2.04 Å, 2.66

## C#CC/C=C(\O)CS(C)(=O)=O

1: C2-C3-C4-C5 -123°; C4-C5-O6-H16 154°; C4-C5-C7-S8 -121°; C5-C7-S8-C9 61°; hydrogen bond O6-H···O11 1.92 Å, 0.00
2: C2-C3-C4-C5 -126°; C4-C5-O6-H16 -159°; C4-C5-C7-S8 125°; C5-C7-S8-C9 -62°; hydrogen bond O6-H···O11 1.92 Å, 0.60
3: C2-C3-C4-C5 123°; C4-C5-O6-H16 151°; C4-C5-C7-S8 -120°; C5-C7-S8-C9 -169°; hydrogen bond O6-H···O10 1.94 Å, 2.72
4: C2-C3-C4-C5 -135°; C4-C5-O6-H16 150°; C4-C5-C7-S8 -120°; C5-C7-S8-C9 -168°; hydrogen bond O6-H···O10 1.93 Å, 2.94

## C#CC/C=C(/O)C[Si](C)(C)C

1: C2-C3-C4-C5 125°; C4-C5-O6-H16 2°; C4-C5-C7-Si8 -92°; C5-C7-Si8-C9 -168°, 0.00
2: C2-C3-C4-C5 108°; C4-C5-O6-H16 -2°; C4-C5-C7-Si8 -108°; C5-C7-Si8-C9 43°, 0.31
3: C2-C3-C4-C5 -112°; C4-C5-O6-H16 1°; C4-C5-C7-Si8 104°; C5-C7-Si8-C9 -50°, 0.31
4: C2-C3-C4-C5 -121°; C4-C5-O6-H16 -1°; C4-C5-C7-Si8 -93°; C5-C7-Si8-C9 -54°, 0.32

## C#CC/C=C(\O)C[Si](C)(C)C

1: C2-C3-C4-C5 -41°; C4-C5-O6-H16 14°; C4-C5-C7-Si8 -94°; C5-C7-Si8-C9 73°, 0.00
2: C2-C3-C4-C5 -39°; C4-C5-O6-H16 12°; C4-C5-C7-Si8 -101°; C5-C7-Si8-C9 -59°, 0.03
3: C2-C3-C4-C5 116°; C4-C5-O6-H16 -177°; C4-C5-C7-Si8 99°; C5-C7-Si8-C9 -62°, 1.83
4: C2-C3-C4-C5 -128°; C4-C5-O6-H16 175°; C4-C5-C7-Si8 105°; C5-C7-Si8-C9 -58°, 2.18

## C#CC/C=C(/O)Cc1ccc(OC)cc1

1: C2-C3-C4-C5 -89°; C4-C5-O6-H20 -156°; C4-C5-C7-C8 124°; C5-C7-C8-C9 -72°; C10-C11-O12-C13 179°, 0.00
2: C2-C3-C4-C5 89°; C4-C5-O6-H20 156°; C4-C5-C7-C8 -125°; C5-C7-C8-C9 -107°; C10-C11-O12-C13 180°, 0.13
3: C2-C3-C4-C5 106°; C4-C5-O6-H20 5°; C4-C5-C7-C8 -105°; C5-C7-C8-C9 -106°; C10-C11-O12-C13 0°, 0.16
4: C2-C3-C4-C5 103°; C4-C5-O6-H20 4°; C4-C5-C7-C8 -105°; C5-C7-C8-C9 -89°; C10-C11-O12-C13 -179°, 0.37

## C#CC/C=C(/O)Cc1ccccc1

1: C2-C3-C4-C5 -112°; C4-C5-O6-H18 -5°; C4-C5-C7-C8 105°; C5-C7-C8-C9 116°, 0.00
2: C2-C3-C4-C5 -93°; C4-C5-O6-H18 -157°; C4-C5-C7-C8 123°; C5-C7-C8-C9 -70°, 0.11
3: C2-C3-C4-C5 -115°; C4-C5-O6-H18 4°; C4-C5-C7-C8 -107°; C5-C7-C8-C9 -87°, 0.49
4: C2-C3-C4-C5 -126°; C4-C5-O6-H18 3°; C4-C5-C7-C8 -89°; C5-C7-C8-C9 -63°, 0.50
5: C2-C3-C4-C5 -106°; C4-C5-O6-H18 2°; C4-C5-C7-C8 -85°; C5-C7-C8-C9 -54°, 0.51